# Bond dissociation enthalpies (calculated, gas phase, 298.15 K, machine-learned potential, ±0.4 kcal/mol)

## O=S1(=O)CCC=C1Cl

bond	radicals formed	bond dissociation enthalpy (kcal/mol)
C-H	O=S1(=O)C[CH]C=C1Cl + hydrogen atom ([H])	84.5
C-Cl	O=S1(=O)[C]=CCC1 + chlorine atom ([Cl])	97.1
C-H	O=S1(=O)[CH]CC=C1Cl + hydrogen atom ([H])	99.3
C-H	O=S1(=O)CC[C]=C1Cl + hydrogen atom ([H])	113.5

## C=C(C)C(Cl)CCO

bond	radicals formed	bond dissociation enthalpy (kcal/mol)
C-Cl	C=C(C)[CH]CCO + chlorine atom ([Cl])	71.9
C-C	C=C(C)[CH]Cl + [CH2]CO	76.6
C-H	C=C(C)[C](Cl)CCO + hydrogen atom ([H])	85.8
C-C	[CH2]C(Cl)C(=C)C + [CH2]O	87.2
C-H	[CH2]C(=C)C(Cl)CCO + hydrogen atom ([H])	89.3
C-O	[CH2]CC(Cl)C(=C)C + hydroxyl radical ([OH])	94.6
C-H	C=C(C)C(Cl)C[CH]O + hydrogen atom ([H])	95.2
C-C	C=[C]C + OCC[CH]Cl	97.0
C-C	C=[C]C(Cl)CCO + methyl radical ([CH3])	99.4
C-H	C=C(C)C(Cl)[CH]CO + hydrogen atom ([H])	100.3
O-H	C=C(C)C(Cl)CC[O] + hydrogen atom ([H])	105.1
C-H	[CH]=C(C)C(Cl)CCO + hydrogen atom ([H])	112.3

## CSCP

bond	radicals formed	bond dissociation enthalpy (kcal/mol)
C-P	[CH2]SC + [PH2]	63.2
C-S	C[S] + [CH2]P	68.9
C-S	methyl radical ([CH3]) + PC[S]	71.0
P-H	CSC[PH] + hydrogen atom ([H])	81.8
C-H	CS[CH]P + hydrogen atom ([H])	89.2
C-H	[CH2]SCP + hydrogen atom ([H])	93.9

## NCCC=CCC(N)=O

bond	radicals formed	bond dissociation enthalpy (kcal/mol)
C-C	[CH2]N + [CH2]C=CCC(N)=O	70.6
C-C	[CH2]C=CCCN + N[C]=O	75.5
C-H	NCCC=C[CH]C(N)=O + hydrogen atom ([H])	85.1
C-N	amino radical ([NH2]) + [CH2]CC=CCC(N)=O	88.8
C-H	NC[CH]C=CCC(N)=O + hydrogen atom ([H])	89.0
C-H	N[CH]CC=CCC(N)=O + hydrogen atom ([H])	93.1
N-H	[NH]CCC=CCC(N)=O + hydrogen atom ([H])	100.1
C-C	[CH]=CCCN + [CH2]C(N)=O	100.5
C-N	NCCC=CC[C]=O + amino radical ([NH2])	101.3
C-C	[CH2]CN + [CH]=CCC(N)=O	105.0
C-H	NCCC=[C]CC(N)=O + hydrogen atom ([H])	108.3
C-H	NCC[C]=CCC(N)=O + hydrogen atom ([H])	108.5
N-H	[NH]C(=O)CC=CCCN + hydrogen atom ([H])	114.4

## C#CCOCC(C)=O

bond	radicals formed	bond dissociation enthalpy (kcal/mol)
C-O	C#C[CH2] + CC(=O)C[O]	71.3
C-C	C#CCO[CH2] + acetyl radical (C[C]=O)	79.6
C-O	C#CC[O] + [CH2]C(C)=O	79.6
C-C	C#CCOC[C]=O + methyl radical ([CH3])	84.4
C-H	C#CCO[CH]C(C)=O + hydrogen atom ([H])	85.4
C-H	C#C[CH]OCC(C)=O + hydrogen atom ([H])	85.9
C-H	C#CCOCC([CH2])=O + hydrogen atom ([H])	95.7
C-C	[C]#C + [CH2]OCC(C)=O	119.8
C-H	[C]#CCOCC(C)=O + hydrogen atom ([H])	133.1

## O=CCC(=O)C=O

bond	radicals formed	bond dissociation enthalpy (kcal/mol)
C-C	O=[C]CC=O + formyl radical ([CH]=O)	72.9
C-C	formyl radical ([CH]=O) + [CH2]C(=O)C=O	74.5
C-C	[CH2]C=O + O=[C]C=O	74.6
C-H	O=[C]C(=O)CC=O + hydrogen atom ([H])	87.6
C-H	O=[C]CC(=O)C=O + hydrogen atom ([H])	89.8
C-H	O=C[CH]C(=O)C=O + hydrogen atom ([H])	90.0

## ClCCCCBr

bond	radicals formed	bond dissociation enthalpy (kcal/mol)
C-Br	[CH2]CCCCl + bromine atom ([Br])	71.6
C-Cl	chlorine atom ([Cl]) + [CH2]CCCBr	85.3
C-C	[CH2]CCl + [CH2]CBr	87.6
C-C	[CH2]Cl + [CH2]CCBr	89.3
C-C	[CH2]CCCl + [CH2]Br	90.6
C-H	ClCC[CH]CBr + hydrogen atom ([H])	96.7
C-H	Cl[CH]CCCBr + hydrogen atom ([H])	97.4
C-H	ClC[CH]CCBr + hydrogen atom ([H])	98.7
C-H	ClCCC[CH]Br + hydrogen atom ([H])	98.7

## COC(=O)C(C)F

bond	radicals formed	bond dissociation enthalpy (kcal/mol)
C-C	COC(=O)[CH]F + methyl radical ([CH3])	86.0
C-O	methyl radical ([CH3]) + CC(F)C([O])=O	88.8
C-C	CO[C]=O + C[CH]F	89.9
C-H	COC(=O)[C](C)F + hydrogen atom ([H])	90.3
C-O	methoxy radical (C[O]) + CC(F)[C]=O	99.0
C-H	[CH2]OC(=O)C(C)F + hydrogen atom ([H])	99.8
C-H	[CH2]C(F)C(=O)OC + hydrogen atom ([H])	103.3
C-F	C[CH]C(=O)OC + fluorine atom ([F])	103.8